Calculated bonds broken and formed (gas phase, 298.15 K, bond dissociation enthalpies in kJ/mol, ±3 kJ/mol):

CC(Cc1ccc(F)cc1)OC(=O)C[SiH3] + hydrogen peroxide, OO → CC(O)OC(=O)C[SiH3] + OCc1ccc(F)cc1
Broken: C-C in CC(Cc1ccc(F)cc1)OC(=O)C[SiH3] 327.4, O-O in hydrogen peroxide, OO 209.5
Formed: C-O in CC(O)OC(=O)C[SiH3] 429.4, C-O in OCc1ccc(F)cc1 337.3
ΔH = 536.9 - 766.7 = -229.8 kJ/mol